# Conformers (computed, isolated molecules, atoms numbered as in the SMILES, hydrogens last, from a machine-learned potential, ±0.1 kcal/mol)

## CC(=O)NCOC(=O)[C@@H](N)C(C)=O

| conformer | shape | energy above the lowest (kcal/mol) |
| --- | --- | --- |
| 1 | C1-C2-N4-C5 176°; C2-N4-C5-O6 -78°; N4-C5-O6-C7 -65°; C5-O6-C7-O8 -4°; O6-C7-C9-N10 164°; hydrogen bond N10-H···O13 2.13 Å; hydrogen bond N10-H···O8 2.22 Å | 0.00 |
| 2 | C1-C2-N4-C5 -176°; C2-N4-C5-O6 88°; N4-C5-O6-C7 69°; C5-O6-C7-O8 -1°; O6-C7-C9-N10 154° | 0.96 |
| 3 | C1-C2-N4-C5 -175°; C2-N4-C5-O6 90°; N4-C5-O6-C7 69°; C5-O6-C7-O8 -3°; O6-C7-C9-N10 -41° | 1.88 |
| 4 | C1-C2-N4-C5 -173°; C2-N4-C5-O6 78°; N4-C5-O6-C7 -169°; C5-O6-C7-O8 -7°; O6-C7-C9-N10 154°; hydrogen bond N10-H···O13 2.20 Å | 1.93 |
| 5 | C1-C2-N4-C5 175°; C2-N4-C5-O6 -85°; N4-C5-O6-C7 -180°; C5-O6-C7-O8 2°; O6-C7-C9-N10 -174° | 3.25 |

## CC(=O)NCOC(=O)[C@@H](N)C(F)(F)F

| conformer | shape | energy above the lowest (kcal/mol) |
| --- | --- | --- |
| 1 | C1-C2-N4-C5 -172°; C2-N4-C5-O6 88°; N4-C5-O6-C7 68°; C5-O6-C7-O8 -2°; O6-C7-C9-N10 145° | 0.00 |
| 2 | C1-C2-N4-C5 -174°; C2-N4-C5-O6 89°; N4-C5-O6-C7 69°; C5-O6-C7-O8 -2°; O6-C7-C9-N10 150° | 0.04 |
| 3 | C1-C2-N4-C5 -173°; C2-N4-C5-O6 88°; N4-C5-O6-C7 68°; C5-O6-C7-O8 0°; O6-C7-C9-N10 -39° | 0.71 |
| 4 | C1-C2-N4-C5 173°; C2-N4-C5-O6 -85°; N4-C5-O6-C7 -176°; C5-O6-C7-O8 -1°; O6-C7-C9-N10 154° | 2.83 |
| 5 | C1-C2-N4-C5 -176°; C2-N4-C5-O6 87°; N4-C5-O6-C7 178°; C5-O6-C7-O8 -3°; O6-C7-C9-N10 145° | 2.84 |

## CC(=O)NCOC(=O)[C@@H](N)C1CC1

| conformer | shape | energy above the lowest (kcal/mol) |
| --- | --- | --- |
| 1 | C1-C2-N4-C5 -172°; C2-N4-C5-O6 90°; N4-C5-O6-C7 69°; C5-O6-C7-O8 -2°; O6-C7-C9-N10 148° | 0.00 |
| 2 | C1-C2-N4-C5 -174°; C2-N4-C5-O6 90°; N4-C5-O6-C7 67°; C5-O6-C7-O8 0°; O6-C7-C9-N10 98° | 1.39 |
| 3 | C1-C2-N4-C5 15°; C2-N4-C5-O6 75°; N4-C5-O6-C7 72°; C5-O6-C7-O8 -1°; O6-C7-C9-N10 149° | 2.42 |
| 4 | C1-C2-N4-C5 171°; C2-N4-C5-O6 -85°; N4-C5-O6-C7 178°; C5-O6-C7-O8 0°; O6-C7-C9-N10 145° | 3.24 |
| 5 | C1-C2-N4-C5 -173°; C2-N4-C5-O6 79°; N4-C5-O6-C7 -168°; C5-O6-C7-O8 -6°; O6-C7-C9-N10 143° | 3.26 |

## CC(=O)NCOC(=O)[C@@H](N)Cc1ccccc1

| conformer | shape | energy above the lowest (kcal/mol) |
| --- | --- | --- |
| 1 | C1-C2-N4-C5 -177°; C2-N4-C5-O6 92°; N4-C5-O6-C7 68°; C5-O6-C7-O8 -3°; O6-C7-C9-N10 176° | 0.00 |
| 2 | C1-C2-N4-C5 -176°; C2-N4-C5-O6 82°; N4-C5-O6-C7 -177°; C5-O6-C7-O8 -5°; O6-C7-C9-N10 177° | 1.01 |
| 3 | C1-C2-N4-C5 -168°; C2-N4-C5-O6 96°; N4-C5-O6-C7 -157°; C5-O6-C7-O8 -2°; O6-C7-C9-N10 146° | 2.07 |
| 4 | C1-C2-N4-C5 172°; C2-N4-C5-O6 -86°; N4-C5-O6-C7 -68°; C5-O6-C7-O8 0°; O6-C7-C9-N10 -41° | 2.66 |
| 5 | C1-C2-N4-C5 177°; C2-N4-C5-O6 -86°; N4-C5-O6-C7 -176°; C5-O6-C7-O8 0°; O6-C7-C9-N10 178° | 2.82 |

## CC(=O)NCOC(=O)[C@@H](N)Cl

| conformer | shape | energy above the lowest (kcal/mol) |
| --- | --- | --- |
| 1 | C1-C2-N4-C5 171°; C2-N4-C5-O6 -85°; N4-C5-O6-C7 -67°; C5-O6-C7-O8 -4°; O6-C7-C9-N10 149° | 0.00 |
| 2 | C1-C2-N4-C5 -173°; C2-N4-C5-O6 85°; N4-C5-O6-C7 67°; C5-O6-C7-O8 4°; O6-C7-C9-N10 -38° | 0.73 |
| 3 | C1-C2-N4-C5 13°; C2-N4-C5-O6 77°; N4-C5-O6-C7 74°; C5-O6-C7-O8 -3°; O6-C7-C9-N10 153° | 2.38 |
| 4 | C1-C2-N4-C5 -172°; C2-N4-C5-O6 88°; N4-C5-O6-C7 -180°; C5-O6-C7-O8 -3°; O6-C7-C9-N10 150° | 3.12 |
| 5 | C1-C2-N4-C5 -173°; C2-N4-C5-O6 89°; N4-C5-O6-C7 178°; C5-O6-C7-O8 -3°; O6-C7-C9-N10 149° | 3.16 |

## CC(=O)NCOC(=O)[C@@H](N)N(C)C

| conformer | shape | energy above the lowest (kcal/mol) |
| --- | --- | --- |
| 1 | C1-C2-N4-C5 172°; C2-N4-C5-O6 -80°; N4-C5-O6-C7 -66°; C5-O6-C7-O8 -2°; O6-C7-C9-N10 153° | 0.00 |
| 2 | C1-C2-N4-C5 -174°; C2-N4-C5-O6 93°; N4-C5-O6-C7 69°; C5-O6-C7-O8 -3°; O6-C7-C9-N10 141° | 1.60 |
| 3 | C1-C2-N4-C5 15°; C2-N4-C5-O6 76°; N4-C5-O6-C7 73°; C5-O6-C7-O8 -2°; O6-C7-C9-N10 153° | 3.33 |
| 4 | C1-C2-N4-C5 -172°; C2-N4-C5-O6 77°; N4-C5-O6-C7 -127°; C5-O6-C7-O8 -12°; O6-C7-C9-N10 167° | 3.95 |
| 5 | C1-C2-N4-C5 -175°; C2-N4-C5-O6 87°; N4-C5-O6-C7 69°; C5-O6-C7-O8 -1°; O6-C7-C9-N10 20° | 4.15 |